## Conformers of c1cncc(CCC[C@H]2CN[C@@H]3SCCC[C@@H]3C2)c1 (calculated, isolated molecules, atoms numbered as in the SMILES, hydrogens last, ±0.4 kJ/mol)

conformer,shape,energy above the lowest (kJ/mol)
1,C4-C5-C6-C7 -72°; C5-C6-C7-C8 -59°; C6-C7-C8-C9 -60°; C7-C8-C9-C10 178°,0.00
2,C4-C5-C6-C7 -91°; C5-C6-C7-C8 -179°; C6-C7-C8-C9 -175°; C7-C8-C9-C10 175°,1.08
3,C4-C5-C6-C7 -76°; C5-C6-C7-C8 -66°; C6-C7-C8-C9 174°; C7-C8-C9-C10 62°,1.28
4,C4-C5-C6-C7 78°; C5-C6-C7-C8 64°; C6-C7-C8-C9 -178°; C7-C8-C9-C10 171°,1.41
5,C4-C5-C6-C7 111°; C5-C6-C7-C8 -58°; C6-C7-C8-C9 -58°; C7-C8-C9-C10 179°,2.83